Electron affinities of radicals (computed, gas phase, 298.15 K, machine-learned potential, ±0.02 eV)

radical: anion | electron affinity (eV)
- ON=CC[N]C1CCC1: ON=CC[N-]C1CCC1 | 1.210
- [O]N=CCNC1CCC1: [O-]N=CCNC1CCC1 | 1.737
- COCS[CH]C(N)=O: COCS[CH-]C(N)=O | 1.875
- COCSCC([NH])=O: COCSCC([NH-])=O | 3.154
- [C]#CCN=CCF: [C-]#CCN=CCF | 3.305